## Enthalpies of isomers (computed, gas phase, 298.15 K)

### C11H13NOS (±0.6 kcal/mol)

isomer: relative enthalpy (kcal/mol)
C=CO[C@H](/C=C\SC)c1ccncc1: 33.3
O=C(CC1CC1)SCc1ccncc1: 12.6
COc1ccc(CSCCC#N)cc1: 8.0
C=CCSC(=O)Cc1ccc(N)cc1: 0.0

### C4H4F3NO4 (±0.2 kcal/mol)

O=C(CO)O/N=C/OC(F)(F)F: 1.0
O=C(CO)O/N=C\OC(F)(F)F: 0.0